Geometry and vibrations (computed, gas phase, Å, at the energy minimum)

CSN1CCC(CO)CC1, C7H15NOS

25
CSN1CCC(CO)CC1 C7H15NOS
H 2.87 -0.19 -2.70
H 2.27 1.88 -1.91
O 3.28 0.07 -1.87
C -1.07 0.97 0.35
H 3.01 1.38 -0.38
H 1.87 -1.50 -0.23
H 0.59 0.05 -1.66
H -2.85 -2.22 0.58
S -2.14 -0.58 2.23
C 0.25 1.54 -0.16
H -3.61 -0.63 0.29
C -0.03 -1.20 0.72
H 0.03 2.32 -0.89
H 1.88 -0.31 1.07
C 1.12 0.45 -0.78
C -3.28 -1.34 1.05
H -1.65 0.59 -0.50
H -1.65 1.73 0.86
H 0.78 2.00 0.67
C 2.44 1.03 -1.25
H -0.58 -1.66 -0.11
C 1.31 -0.68 0.22
H 0.11 -1.96 1.49
N -0.81 -0.11 1.31
H -4.14 -1.64 1.64

Vibrational wavenumbers, cm⁻¹: 61, 89, 115, 156, 174, 196, 235, 250, 280, 313, 332, 385, 444, 464, 490, 574, 696, 714, 821, 829, 920, 949, 956, 966, 978, 996, 1012, 1067, 1069, 1120, 1125, 1144, 1175, 1206, 1223, 1278, 1299, 1307, 1325, 1337, 1349, 1371, 1378, 1401, 1409, 1412, 1422, 1468, 1480, 1489, 1493, 1500, 1509, 1513, 2941, 2942, 2977, 3010, 3028, 3036, 3041, 3076, 3087, 3100, 3100, 3102, 3133, 3134, 3844
Zero-point energy: 579.1 kJ/mol
Entropy at 298.15 K (vibrations below 60 cm^-1 counted as 60): 435.2 J/(mol K)
Rotational constants (GHz): 3.045, 0.521, 0.491

O=S(=O)(c1cccc(CSc2ccccc2)c1)c1cnno1, C15H12N2O3S2

34
O=S(=O)(c1cccc(CSc2ccccc2)c1)c1cnno1 C15H12N2O3S2
C 0.35 0.54 -3.05
H 0.13 0.96 3.67
C 2.12 1.28 0.37
C -1.95 -1.26 2.42
C 2.50 -0.14 -1.94
C 1.02 -0.23 -2.09
C 2.63 0.52 1.42
C -1.12 -1.07 -1.37
C -1.78 -0.31 -2.33
O -3.33 -2.31 -0.86
H 0.93 1.18 -3.71
O -2.92 0.11 1.01
C 0.88 1.91 0.51
C 0.17 1.80 1.70
S 3.02 1.42 -1.15
O -1.23 -3.15 0.19
N -2.98 0.64 2.34
C -1.03 0.49 -3.17
C 0.27 -1.04 -1.24
H -2.86 -0.37 -2.40
H -1.53 1.09 -3.93
H -1.44 -2.08 2.88
H 2.89 -0.98 -1.37
H 0.49 2.49 -0.32
H 0.76 -1.64 -0.49
H -0.78 2.29 1.80
N -2.42 -0.17 3.11
C -2.28 -1.05 1.12
H 3.00 -0.13 -2.91
H 3.60 0.05 1.31
C 1.92 0.41 2.61
C 0.69 1.04 2.75
S -2.05 -2.08 -0.29
H 2.32 -0.17 3.43

Vibrational wavenumbers, cm⁻¹: 21, 32, 37, 52, 62, 69, 88, 109, 148, 166, 173, 222, 268, 279, 296, 315, 323, 340, 373, 412, 415, 440, 461, 499, 509, 559, 577, 609, 623, 641, 680, 685, 698, 707, 709, 724, 725, 766, 817, 846, 862, 875, 908, 930, 943, 949, 973, 994, 1006, 1012, 1015, 1016, 1017, 1044, 1092, 1094, 1106, 1115, 1120, 1165, 1176, 1183, 1188, 1195, 1208, 1239, 1270, 1306, 1324, 1342, 1345, 1346, 1404, 1424, 1460, 1473, 1476, 1512, 1514, 1568, 1620, 1625, 1630, 1646, 3062, 3121, 3181, 3181, 3186, 3193, 3194, 3200, 3203, 3208, 3220, 3310
Zero-point energy: 648.7 kJ/mol
Entropy at 298.15 K (vibrations below 60 cm^-1 counted as 60): 594.9 J/(mol K)
Rotational constants (GHz): 0.350, 0.240, 0.174

c1nncc2n[nH]cc12, C5H4N4

13
c1nncc2n[nH]cc12 C5H4N4
C -1.25 1.11 -0.15
N 2.08 -1.19 0.64
N -1.77 0.22 -1.02
N -1.06 -0.89 -1.22
C 0.00 -0.70 -0.42
H 1.04 1.74 1.72
N 2.02 0.01 1.33
H -1.74 2.03 0.08
C 1.01 0.83 1.15
H 1.24 -2.49 -0.68
C -0.06 0.53 0.27
C 1.13 -1.53 -0.18
H -2.64 0.32 -1.52

Vibrational wavenumbers, cm⁻¹: 202, 220, 397, 438, 568, 592, 630, 633, 702, 772, 800, 811, 913, 933, 934, 955, 971, 1076, 1192, 1259, 1295, 1308, 1337, 1407, 1483, 1495, 1509, 1565, 1653, 3179, 3190, 3278, 3656
Zero-point energy: 247.4 kJ/mol
Entropy at 298.15 K (vibrations below 60 cm^-1 counted as 60): 325.5 J/(mol K)
Rotational constants (GHz): 4.233, 1.663, 1.194

CN(C)[C@H]1O[C@H]1CF, C5H10FNO

18
CN(C)[C@H]1O[C@H]1CF C5H10FNO
H 1.31 -0.57 -1.21
H 1.56 1.43 1.90
C 1.67 0.61 1.19
N 0.43 0.48 0.43
H 2.53 0.83 0.54
H -0.83 1.57 -0.83
H -2.48 -2.09 0.18
H -0.73 -1.95 -1.70
O 0.37 -1.91 0.12
H 0.03 2.52 0.39
C -1.97 -1.16 -0.06
C -0.67 -1.43 -0.75
C 0.51 -0.62 -0.46
H -1.81 -0.57 0.83
F -2.78 -0.45 -0.94
H 0.90 1.95 -1.04
H 1.86 -0.31 1.73
C 0.12 1.69 -0.31

Vibrational wavenumbers, cm⁻¹: 61, 76, 176, 192, 246, 252, 300, 356, 376, 444, 555, 584, 840, 867, 920, 1016, 1052, 1060, 1071, 1094, 1128, 1154, 1182, 1202, 1252, 1264, 1275, 1338, 1368, 1424, 1443, 1470, 1496, 1504, 1508, 1513, 1518, 1525, 2956, 2960, 3038, 3078, 3085, 3091, 3133, 3141, 3142, 3158
Zero-point energy: 400.1 kJ/mol
Entropy at 298.15 K (vibrations below 60 cm^-1 counted as 60): 384.6 J/(mol K)
Rotational constants (GHz): 3.154, 1.486, 1.146